**Tautomeric equilibria, computed (gas phase, 298.15 K, ±0.4 kcal/mol)**

| tautomer A | tautomer B | ΔH (A to B) (kcal/mol) | ΔG (A to B) (kcal/mol) | B at equilibrium (%) |
| --- | --- | --- | --- | --- |
| C=CC1C=CN=CC1=O | C=Cc1ccncc1O | -25.3 | -25.1 | >99 |
| N=C(O)CB(O)O | NC(=O)CB(O)O | -14.4 | -14.7 | >99 |
| NC(O)=CB(O)O | NC(=O)CB(O)O | -16.3 | -16.9 | >99 |
| CN(C)CNC=C(N)O | CN(C)CNCC(N)=O | -19.3 | -20.0 | >99 |
| CN(C)CNCC(=N)O | CN(C)CNCC(N)=O | -12.1 | -12.5 | >99 |
| [N-]=[N+]=NC(O)=CCO | [N-]=[N+]=NC(=O)CCO | -19.3 | -19.0 | >99 |
| C=CSC(C=C)=C(N)O | C=CSC(C=C)C(N)=O | -11.4 | -11.9 | >99 |
| C=CSC(C=C)C(=N)O | C=CSC(C=C)C(N)=O | -12.5 | -12.5 | >99 |
| OC1=NCCCC1 | O=C1CCCCN1 | -9.5 | -9.8 | >99 |
| OC1=CCCCN1 | O=C1CCCCN1 | -21.9 | -22.0 | >99 |
| COc1cccc(=S)[nH]1 | COc1cccc(S)n1 | -5.9 | -6.4 | >99 |
| OC=CC#CCBr | O=CCC#CCBr | -4.0 | -4.3 | >99 |